A distorted molecule: computed positions (Å) and forces (kJ/mol/Å, ±0.9); atoms in the order of the SMILES, hydrogens last

## C=C[C@@H](Cl)O/C=C\c1ccc(Cl)cc1

Energy above the relaxed shape: 827.7 kJ/mol

atom x y z Fx Fy Fz
C1 0.556 -3.432 0.091 961.9 -912.4 153.2
C2 1.812 -3.239 0.517 -178.9 659.0 15.6
C3 2.342 -1.587 0.935 -193.7 -528.5 -1590.9
Cl4 3.851 -1.234 -0.021 -48.4 3.7 40.0
O5 1.320 -0.886 0.662 -337.6 290.8 -108.5
C6 1.346 0.294 1.282 147.4 66.8 114.8
C7 0.566 1.313 1.179 -670.7 -831.8 -857.1
C8 -0.625 1.388 0.146 122.9 302.3 117.3
C9 -0.818 0.429 -0.933 -664.1 605.9 67.4
C10 -2.048 0.569 -1.761 335.2 470.6 424.9
C11 -2.715 1.837 -1.573 -220.5 -480.3 -429.2
Cl12 -4.207 2.220 -2.655 159.2 -68.1 101.7
C13 -2.557 2.616 -0.569 83.9 883.7 563.2
C14 -1.374 2.715 0.283 -156.4 -865.7 -527.1
H15 -0.078 -2.809 -0.068 -716.0 699.7 -160.1
H16 0.536 -4.500 -0.222 -118.4 79.5 11.9
H17 2.677 -3.714 0.675 228.7 -300.8 14.0
H18 2.532 -1.723 1.750 423.8 -148.6 1582.7
H19 2.168 0.551 1.907 103.7 -88.8 53.1
H20 0.804 2.069 1.587 266.7 955.2 539.9
H21 -0.234 -0.330 -0.961 340.4 -478.7 -38.2
H22 -2.448 -0.002 -2.467 -80.2 -270.2 -274.4
H23 -3.267 3.629 -0.402 154.8 -289.7 -82.2
H24 -1.222 3.395 0.990 56.3 246.4 267.9